# Computed bonds broken and formed (gas phase, 298.15 K, bond dissociation enthalpies in kJ/mol, ±2 kJ/mol)

NC(=O)c1ccnc(Br)c1 + Cl -> Clc1ccnc(Br)c1 + NC=O
Broken: C-C in NC(=O)c1ccnc(Br)c1 413.8, Cl-H in Cl 431.1
Formed: C-Cl in Clc1ccnc(Br)c1 400.7, C-H in NC=O 392.6
ΔH = 844.9 - 793.3 = 51.6 kJ/mol

CC(=O)Oc1ccc2cc(C(=O)O)oc2c1 + Br -> O=C(O)c1cc2ccc(Br)cc2o1 + CC(=O)O
Broken: C-O in CC(=O)Oc1ccc2cc(C(=O)O)oc2c1 417.2, Br-H in Br 364.7
Formed: C-Br in O=C(O)c1cc2ccc(Br)cc2o1 342.0, O-H in CC(=O)O 457.3
ΔH = 781.9 - 799.3 = -17.4 kJ/mol

CP(C)C=CCCl + ClCl -> CP(C)C=CC(Cl)Cl + Cl
Broken: C-H in CP(C)C=CCCl 345.5, Cl-Cl in ClCl 242.0
Formed: C-Cl in CP(C)C=CC(Cl)Cl 267.9, H-Cl in Cl 431.1
ΔH = 587.5 - 699.0 = -111.5 kJ/mol

CCCOC(=O)CC(=O)O + O -> CO + CCOC(=O)CC(=O)O
Broken: C-C in CCCOC(=O)CC(=O)O 379.5, O-H in O 496.4
Formed: C-O in CO 384.1, C-H in CCOC(=O)CC(=O)O 430.4
ΔH = 875.9 - 814.5 = 61.4 kJ/mol

c1ccc(Cc2ccccc2)cc1 + CCl -> C + Clc1cccc(Cc2ccccc2)c1
Broken: H-C in c1ccc(Cc2ccccc2)cc1 470.3, C-Cl in CCl 349.7
Formed: H-C in C 438.0, C-Cl in Clc1cccc(Cc2ccccc2)c1 405.5
ΔH = 820.0 - 843.5 = -23.5 kJ/mol

NCS(=O)(=O)NCC(F)(F)F + Cl -> FC(F)(F)CCl + NCS(N)(=O)=O
Broken: C-N in NCS(=O)(=O)NCC(F)(F)F 374.3, Cl-H in Cl 431.1
Formed: C-Cl in FC(F)(F)CCl 345.5, N-H in NCS(N)(=O)=O 444.8
ΔH = 805.4 - 790.3 = 15.1 kJ/mol